Conformers (computed, isolated molecules, atoms numbered as in the SMILES, hydrogens last, machine-learned potential, ±0.1 kcal/mol)

CO/C=C\[C@@H]1C[C@@H]1[SiH3]:

conformer  shape                                 ΔE (kcal/mol)
1          C1-O2-C3-C4 -174°; C3-C4-C5-C6 -155°  0.00
2          C1-O2-C3-C4 -164°; C3-C4-C5-C6 152°   0.57
3          C1-O2-C3-C4 166°; C3-C4-C5-C6 -10°    1.19
4          C1-O2-C3-C4 174°; C3-C4-C5-C6 -38°    1.33
5          C1-O2-C3-C4 -1°; C3-C4-C5-C6 166°     2.74

CO/C=C\[C@@H]1C[C@H]1[SiH3]:

conformer  shape                                ΔE (kcal/mol)
1          C1-O2-C3-C4 174°; C3-C4-C5-C6 -149°  0.00
2          C1-O2-C3-C4 -166°; C3-C4-C5-C6 32°   1.50
3          C1-O2-C3-C4 166°; C3-C4-C5-C6 -79°   2.24

NCc1cc(Cl)n[nH]1:

conformer  shape                               ΔE (kcal/mol)
1          H9-N1-C2-C3 167°; N1-C2-C3-C4 154°  0.00
2          H9-N1-C2-C3 -59°; N1-C2-C3-C4 86°   2.33
3          H9-N1-C2-C3 176°; N1-C2-C3-C4 -29°  2.48

CC(C)/C=C/C[SiH3]:

conformer  shape                                  ΔE (kcal/mol)
1          C1-C2-C4-C5 119°; C4-C5-C6-Si7 108°    0.00
2          C1-C2-C4-C5 -125°; C4-C5-C6-Si7 -109°  0.31
3          C1-C2-C4-C5 119°; C4-C5-C6-Si7 0°      1.20

c1[nH]nnc1/N=N/[C@@H]1N[C@H]2CCN[C@H]2[C@H]2CCCCO[C@@H]21:

conformer  shape                                                                                                                                        ΔE (kcal/mol)
1          N4-C5-N6-N7 -173°; N6-N7-C8-N9 -116°; N7 on C8 axial; C11 on C10 equatorial; N13 on C14 axial; C16 on C15 equatorial; O20 on C21 equatorial  0.00
2          N4-C5-N6-N7 -177°; N6-N7-C8-N9 -25°; N7 on C8 axial; C11 on C10 equatorial; N13 on C14 axial; C16 on C15 equatorial; O20 on C21 equatorial   0.32
3          N4-C5-N6-N7 -8°; N6-N7-C8-N9 -124°; N7 on C8 axial; C11 on C10 equatorial; N13 on C14 axial; C16 on C15 equatorial; O20 on C21 equatorial    1.06
4          N4-C5-N6-N7 -178°; N6-N7-C8-N9 -123°; N7 on C8 axial; C11 on C10 equatorial; N13 on C14 axial; C16 on C15 equatorial; O20 on C21 equatorial  3.68
5          N4-C5-N6-N7 173°; N6-N7-C8-N9 92°; N7 on C8 axial; C11 on C10 equatorial; N13 on C14 axial; C16 on C15 equatorial; O20 on C21 equatorial     4.04

CN(C)NC(=O)NN:

conformer  shape                                                                    ΔE (kcal/mol)
1          C1-N2-N4-C5 -95°; N2-N4-C5-O6 160°; N4-C5-N7-N8 174°; C5-N7-N8-H17 78°   0.00
2          C1-N2-N4-C5 56°; N2-N4-C5-O6 9°; N4-C5-N7-N8 -168°; C5-N7-N8-H17 -93°    3.58
3          C1-N2-N4-C5 -80°; N2-N4-C5-O6 139°; N4-C5-N7-N8 -27°; C5-N7-N8-H17 -45°  4.38
4          C1-N2-N4-C5 81°; N2-N4-C5-O6 8°; N4-C5-N7-N8 -170°; C5-N7-N8-H17 24°     4.73
5          C1-N2-N4-C5 55°; N2-N4-C5-O6 12°; N4-C5-N7-N8 -19°; C5-N7-N8-H17 85°     5.62